Electron affinities of radicals, calculated (gas phase, 298.15 K, ±2 kJ/mol):

radical	anion	electron affinity (kJ/mol)
[CH2]C(=O)CC(=O)OCC	[CH2-]C(=O)CC(=O)OCC	199.7
CN=NCCC[O]	CN=NCCC[O-]	200.9
CCOC(=O)[CH]C(C)=O	CCOC(=O)[CH-]C(C)=O	265.6